# Electron affinities of radicals, computed (gas phase, 298.15 K, ±0.5 kcal/mol)

radical: anion | electron affinity (kcal/mol)
C[N]C(=O)NCC(=O)O: C[N-]C(=O)NCC(=O)O | 75.5
CNC(=O)[N]CC(=O)O: CNC(=O)[N-]CC(=O)O | 75.5
CNC(=O)N[CH]C(=O)O: CNC(=O)N[CH-]C(=O)O | 40.5
C[N]C(=O)NCO: C[N-]C(=O)NCO | 61.4
CNC(=O)[N]CO: CNC(=O)[N-]CO | 61.9
CNC(=O)NC[O]: CNC(=O)NC[O-] | 65.0
C[N]C(=O)NCc1ccccc1: C[N-]C(=O)NCc1ccccc1 | 56.9
CNC(=O)[N]Cc1ccccc1: CNC(=O)[N-]Cc1ccccc1 | 58.5
C[N]C(=O)NF: C[N-]C(=O)NF | 68.5
CNC(=O)[N]F: CNC(=O)[N-]F | 60.9
C[N]C(N)=O: C[N-]C(N)=O | 53.8
CNC([NH])=O: CNC([NH-])=O | 57.5
COC(=O)[N]C(=O)NC1CO1: COC(=O)[N-]C(=O)NC1CO1 | 88.8
COC(=O)NC(=O)[N]C1CO1: COC(=O)NC(=O)[N-]C1CO1 | 74.9
COC(=O)[N]C(=O)NCC(C)=O: COC(=O)[N-]C(=O)NCC(C)=O | 88.5
COC(=O)NC(=O)[N]CC(C)=O: COC(=O)NC(=O)[N-]CC(C)=O | 75.3
COC(=O)NC(=O)N[CH]C(C)=O: COC(=O)NC(=O)N[CH-]C(C)=O | 45.9
[CH2]C(=O)CNC(=O)NC(=O)OC: [CH2-]C(=O)CNC(=O)NC(=O)OC | 54.9
COC(=O)[N]C(=O)NOC(C)=O: COC(=O)[N-]C(=O)NOC(C)=O | 90.0
COC(=O)NC(=O)[N]OC(C)=O: COC(=O)NC(=O)[N-]OC(C)=O | 73.8
[CH2]C(=O)ONC(=O)NC(=O)OC: [CH2-]C(=O)ONC(=O)NC(=O)OC | 57.5
COC[N]C(=O)NCC#N: COC[N-]C(=O)NCC#N | 72.0
COCNC(=O)[N]CC#N: COCNC(=O)[N-]CC#N | 75.1
COCNC(=O)N[CH]C#N: COCNC(=O)N[CH-]C#N | 43.1
COC[N]C(=O)NCC(=O)O: COC[N-]C(=O)NCC(=O)O | 81.4
COCNC(=O)[N]CC(=O)O: COCNC(=O)[N-]CC(=O)O | 82.5
COCNC(=O)N[CH]C(=O)O: COCNC(=O)N[CH-]C(=O)O | 43.5
COCNC(=O)NCC([O])=O: COCNC(=O)NCC(=O)[O-] | 93.7
COC[N]C(=O)NCC(C)=O: COC[N-]C(=O)NCC(C)=O | 66.6
COCNC(=O)[N]CC(C)=O: COCNC(=O)[N-]CC(C)=O | 69.9
COCNC(=O)N[CH]C(C)=O: COCNC(=O)N[CH-]C(C)=O | 46.4
[CH2]C(=O)CNC(=O)NCOC: [CH2-]C(=O)CNC(=O)NCOC | 55.5
COC[N]C(=O)NCCO: COC[N-]C(=O)NCCO | 69.4
COCNC(=O)[N]CCO: COCNC(=O)[N-]CCO | 69.0